Tautomers (computed, gas phase, 298.15 K, ±0.4 kcal/mol)

tautomer A	tautomer B	ΔH (A to B) (kcal/mol)	ΔG (A to B) (kcal/mol)
C#CC1CC(=O)NC1=O	C#CC1C=C(O)NC1=O	24.1	23.7
C#CC1CC(=O)NC1=O	C#CC1C=C(O)N=C1O	33.2	33.4
C#CC1CC(=O)NC1=O	C#CC1=C(O)NC(=O)C1	14.3	14.1
C#CC1CC(=O)NC1=O	C#CC1CC(O)=NC1=O	15.4	15.6